One bond to hydrogen stretched or pressed, calculated positions (Å) and forces (eV/Å, ±0.009). Atoms in the order of the SMILES, hydrogens last

molecule                          bond     relaxed length (Å)  length (Å)  force on H, away from its neighbour (eV/Å)  energy above the relaxed shape (eV)
OCC/C=C/C=C\C=C\C1CCC1            C2–H15   1.09                1.00        3.60                                        0.14
C[S@](=O)C[C@](O)(C#N)[S@@](C)=O  C10–H19  1.08                1.31        -4.05                                       0.53
C=CCCC(=O)NC[C@@H]1CO1            C4–H17   1.08                1.00        3.71                                        0.15
C/N=C(/Cl)CCOC                    C8–H16   1.09                1.42        -4.23                                       0.95
CC(=O)C[C@@H](O)[C@H](O)Cc1cccs1  C9–H24   1.08                1.30        -3.85                                       0.52
C[S@@](=O)CC[C@H](Cl)[C@@H]1CO1   C9–H21   1.09                0.95        6.60                                        0.38

OCC/C=C/C=C\C=C\C1CCC1:

31
positions, forces
O 5.91 -0.05 -2.30 0.06 -0.09 -0.03
C 4.90 0.81 -1.77 -0.92 -3.22 0.50
C 3.61 0.50 -2.50 -0.03 -0.06 0.01
C 2.51 1.43 -2.09 0.00 -0.01 0.01
C 1.42 1.05 -1.41 0.02 0.02 -0.02
C 0.38 1.98 -1.01 -0.03 0.00 0.01
C -0.72 1.68 -0.29 0.03 0.01 0.00
C -1.08 0.37 0.23 0.00 0.02 -0.01
C -2.19 0.15 0.95 -0.01 -0.04 0.01
C -2.58 -1.17 1.51 0.00 0.03 -0.01
C -4.01 -1.71 1.24 0.01 0.00 -0.01
C -4.02 -2.28 2.67 -0.03 0.01 0.01
C -2.91 -1.27 3.02 -0.01 0.01 -0.01
H 6.72 0.11 -1.81 0.01 0.00 -0.01
H 5.15 1.77 -1.91 0.91 3.44 -0.52
H 4.76 0.64 -0.70 -0.03 -0.08 0.03
H 3.80 0.59 -3.58 0.00 0.00 0.01
H 3.33 -0.54 -2.31 -0.01 0.00 -0.01
H 2.63 2.47 -2.35 -0.01 0.00 0.00
H 1.31 0.01 -1.15 0.00 -0.01 0.00
H 0.52 3.01 -1.32 0.00 -0.01 0.00
H -1.42 2.48 -0.07 0.00 -0.01 0.00
H -0.42 -0.46 0.03 0.00 -0.01 0.00
H -2.86 0.98 1.15 0.00 0.01 0.00
H -1.84 -1.93 1.24 0.01 -0.01 0.00
H -4.14 -2.39 0.40 0.00 0.00 0.00
H -4.71 -0.88 1.14 -0.01 0.01 0.00
H -3.65 -3.30 2.69 0.00 -0.02 0.00
H -4.95 -2.23 3.23 0.02 0.00 -0.01
H -2.12 -1.58 3.69 0.01 -0.01 0.01
H -3.33 -0.32 3.38 0.00 0.00 0.00

C[S@](=O)C[C@](O)(C#N)[S@@](C)=O:

20
positions, forces
C -1.52 2.08 1.22 0.04 0.01 -0.01
S -0.45 2.46 -0.17 -0.02 -0.01 0.00
O -1.21 2.10 -1.40 0.01 0.00 0.01
C 0.79 1.15 0.01 0.01 0.01 0.02
C 0.24 -0.27 -0.01 0.00 -0.03 0.00
O -0.75 -0.48 -0.95 -0.02 0.01 -0.02
C -0.17 -0.74 1.32 0.01 0.03 -0.06
N -0.43 -1.15 2.37 -0.01 -0.02 0.05
S 1.77 -1.33 -0.43 0.10 -0.15 -0.05
C 0.84 -2.81 -0.79 2.45 -2.37 -0.98
O 2.27 -0.79 -1.71 -0.01 0.03 0.01
H -0.94 2.09 2.14 0.00 0.00 0.00
H -1.98 1.11 1.06 -0.01 -0.01 0.00
H -2.27 2.86 1.23 -0.02 0.01 0.00
H 1.43 1.28 -0.87 0.00 0.00 -0.01
H 1.38 1.34 0.91 0.00 -0.01 -0.01
H -1.02 0.38 -1.34 -0.01 -0.01 0.00
H 0.14 -2.59 -1.60 0.11 -0.12 -0.09
H 1.72 -3.70 -1.16 -2.73 2.77 1.14
H 0.32 -3.14 0.10 0.10 -0.14 -0.01

C=CCCC(=O)NC[C@@H]1CO1:

24
positions, forces
C -0.90 -0.84 -2.25 -0.04 0.01 0.00
C 0.11 -1.59 -1.82 0.02 -0.02 -0.02
C 1.55 -1.19 -1.92 -0.08 -0.02 0.03
C 2.14 -0.85 -0.54 -3.40 -0.75 0.32
C 1.44 0.37 0.02 -0.10 -0.01 0.02
O 1.43 1.44 -0.58 0.03 -0.02 0.00
N 0.82 0.21 1.22 0.00 -0.02 0.00
C -0.05 1.23 1.75 0.00 0.00 0.03
C -1.45 1.09 1.21 -0.01 0.01 -0.02
C -2.61 1.31 2.06 0.00 -0.01 0.00
O -2.18 -0.02 1.75 0.00 0.00 0.01
H -1.93 -1.16 -2.13 0.01 0.00 0.00
H -0.72 0.11 -2.74 0.00 0.00 -0.01
H -0.10 -2.53 -1.32 0.01 0.00 0.00
H 2.14 -1.99 -2.36 0.01 0.00 0.00
H 1.65 -0.31 -2.55 0.01 0.00 -0.01
H 3.11 -0.62 -0.63 3.60 0.82 -0.35
H 2.05 -1.70 0.14 -0.07 -0.03 0.01
H 0.68 -0.73 1.55 0.00 0.02 -0.01
H -0.07 1.16 2.83 0.00 0.00 -0.01
H 0.36 2.20 1.45 0.00 0.00 0.00
H -1.55 1.20 0.14 0.00 -0.01 0.00
H -3.55 1.60 1.62 0.00 0.00 0.00
H -2.46 1.60 3.09 0.00 0.00 0.00

C/N=C(/Cl)CCOC:

18
positions, forces
C 2.40 0.52 -0.66 0.02 0.00 0.02
N 1.57 -0.12 -1.67 -0.01 0.00 -0.01
C 0.66 -0.89 -1.29 0.02 0.00 -0.01
Cl -0.36 -1.61 -2.54 0.00 0.00 0.01
C 0.26 -1.32 0.09 0.01 0.02 -0.03
C -1.02 -0.63 0.54 0.01 -0.10 -0.06
O -0.76 0.75 0.61 -0.59 0.25 0.33
C -1.93 1.48 0.92 -0.82 -1.18 2.87
H 3.06 1.23 -1.15 -0.01 0.00 0.00
H 3.02 -0.21 -0.14 -0.01 0.01 -0.01
H 1.80 1.06 0.07 0.00 0.00 0.00
H 0.10 -2.39 0.10 -0.01 -0.01 0.00
H 1.06 -1.08 0.79 0.00 0.00 0.00
H -1.32 -1.01 1.52 -0.01 0.06 0.01
H -1.83 -0.83 -0.17 0.01 0.01 0.02
H -2.47 1.08 2.17 1.56 1.20 -3.75
H -2.69 1.34 0.14 -0.12 -0.17 0.30
H -1.66 2.53 0.96 -0.06 -0.07 0.29

CC(=O)C[C@@H](O)[C@H](O)Cc1cccs1:

28
positions, forces
C 0.64 1.54 2.07 -0.02 0.04 0.01
C -0.44 1.59 1.03 -0.01 -0.02 0.00
O -0.61 2.57 0.33 0.00 0.01 -0.01
C -1.33 0.37 0.91 0.02 0.00 0.01
C -2.01 0.22 -0.44 -0.01 0.02 0.03
O -2.87 1.33 -0.71 0.01 0.01 -0.01
C -1.08 0.02 -1.63 -0.18 -0.22 0.04
O -1.87 -0.09 -2.80 0.06 -0.01 0.01
C -0.24 -1.25 -1.56 -1.82 -2.39 1.20
C 1.01 -1.15 -0.74 -0.16 -0.17 0.07
C 1.42 -1.96 0.29 0.03 -0.01 0.02
C 2.69 -1.61 0.82 0.00 0.03 -0.04
C 3.23 -0.53 0.19 -0.01 -0.01 0.00
S 2.20 0.06 -1.05 0.01 0.02 -0.01
H 1.37 0.77 1.78 0.01 -0.02 -0.01
H 1.13 2.50 2.15 0.00 -0.01 0.00
H 0.22 1.24 3.03 0.00 0.00 0.00
H -0.76 -0.52 1.17 -0.01 0.01 -0.01
H -2.10 0.49 1.68 0.00 0.00 0.00
H -2.67 -0.65 -0.40 0.02 0.00 -0.02
H -2.32 2.11 -0.57 -0.01 0.01 0.01
H -0.42 0.89 -1.71 0.05 -0.02 0.00
H -2.57 0.57 -2.70 -0.03 0.03 0.01
H -0.96 -2.24 -1.11 2.15 2.90 -1.35
H 0.02 -1.50 -2.59 -0.11 -0.18 0.04
H 0.82 -2.79 0.64 -0.01 0.02 -0.01
H 3.17 -2.13 1.63 0.01 -0.01 0.02
H 4.17 -0.04 0.38 -0.01 0.00 -0.01

C[S@@](=O)CC[C@H](Cl)[C@@H]1CO1:

21
positions, forces
C -0.61 2.62 -2.35 0.00 -0.02 0.01
S -0.30 1.81 -0.78 -0.02 0.02 0.00
O -1.55 1.91 0.01 0.02 0.00 0.00
C -0.27 0.12 -1.44 0.01 -0.02 0.00
C -0.29 -0.87 -0.30 0.02 0.04 0.00
C 0.91 -0.78 0.63 0.02 -0.02 0.00
Cl 2.43 -1.11 -0.27 -0.01 0.00 0.01
C 0.80 -1.75 1.77 0.03 -0.06 0.04
C 0.15 -1.33 3.01 1.99 -6.06 -0.48
O 1.57 -1.46 2.92 0.11 -0.02 -0.05
H -1.54 2.24 -2.77 0.01 0.00 0.00
H -0.68 3.68 -2.15 0.00 0.01 0.00
H 0.23 2.42 -3.02 0.00 0.00 0.00
H -1.16 0.01 -2.07 0.00 0.00 0.00
H 0.63 0.02 -2.05 -0.01 0.01 0.00
H -1.19 -0.69 0.30 -0.01 0.00 0.00
H -0.35 -1.88 -0.70 -0.01 -0.01 -0.01
H 1.02 0.23 1.04 -0.01 0.00 -0.01
H 0.78 -2.80 1.49 0.00 0.00 0.00
H -0.34 -2.07 3.63 0.04 -0.08 -0.04
H -0.17 -0.44 3.09 -2.17 6.21 0.53